Bonds broken and formed (computed, gas phase, 298.15 K, bond dissociation enthalpies in kcal/mol, ±0.5 kcal/mol)

NCC(=O)CC(=O)[SiH3] + [H][H] → N + CC(=O)CC(=O)[SiH3]: ΔH -18.9 kcal/mol
  broken: N-C in NCC(=O)CC(=O)[SiH3] 80.5, H-H in [H][H] 104.1
  formed: N-H in N 107.2, C-H in CC(=O)CC(=O)[SiH3] 96.3

C(=Cc1ccccc1)Cc1ccccc1 + C → CCC=Cc1ccccc1 + c1ccccc1: ΔH 5.4 kcal/mol
  broken: C-C in C(=Cc1ccccc1)Cc1ccccc1 83.8, C-H in C 104.7
  formed: C-C in CCC=Cc1ccccc1 70.5, C-H in c1ccccc1 112.6

O=[N+]([O-])CC(O)=Cc1ccccc1 + Br → OC(Br)=Cc1ccccc1 + C[N+](=O)[O-]: ΔH 9.5 kcal/mol
  broken: C-C in O=[N+]([O-])CC(O)=Cc1ccccc1 102.1, Br-H in Br 87.2
  formed: C-Br in OC(Br)=Cc1ccccc1 78.8, C-H in C[N+](=O)[O-] 101.0

CC(Cl)CCN + CCl → CC(Cl)C(C)CN + Cl: ΔH -7.7 kcal/mol
  broken: C-H in CC(Cl)CCN 98.8, C-Cl in CCl 83.6
  formed: C-C in CC(Cl)C(C)CN 87.1, H-Cl in Cl 103.0